Conformers (computed, gas phase, atoms numbered as in the SMILES, hydrogens last, ±0.004 eV):

C=C(CO/C=C/F)OC(F)(F)F

conformer	shape	energy above the lowest (eV)
1	C1-C2-C3-O4 1°; C2-C3-O4-C5 180°; C3-O4-C5-C6 0°; C1-C2-O8-C9 0°; C2-O8-C9-F10 180°	0.000
2	C1-C2-C3-O4 -114°; C2-C3-O4-C5 -179°; C3-O4-C5-C6 -1°; C1-C2-O8-C9 7°; C2-O8-C9-F10 -63°	0.024
3	C1-C2-C3-O4 -12°; C2-C3-O4-C5 -81°; C3-O4-C5-C6 9°; C1-C2-O8-C9 -4°; C2-O8-C9-F10 -60°	0.027
4	C1-C2-C3-O4 -8°; C2-C3-O4-C5 -80°; C3-O4-C5-C6 -164°; C1-C2-O8-C9 -5°; C2-O8-C9-F10 -59°	0.049
5	C1-C2-C3-O4 -132°; C2-C3-O4-C5 75°; C3-O4-C5-C6 -2°; C1-C2-O8-C9 6°; C2-O8-C9-F10 178°	0.050

C=C(CO/C=C\F)[S@](C)=O

conformer	shape	energy above the lowest (eV)
1	C1-C2-C3-O4 115°; C2-C3-O4-C5 111°; C3-O4-C5-C6 168°; C1-C2-S8-C9 -98°	0.000
2	C1-C2-C3-O4 -128°; C2-C3-O4-C5 -176°; C3-O4-C5-C6 160°; C1-C2-S8-C9 106°	0.003
3	C1-C2-C3-O4 107°; C2-C3-O4-C5 -70°; C3-O4-C5-C6 151°; C1-C2-S8-C9 -109°	0.007
4	C1-C2-C3-O4 -123°; C2-C3-O4-C5 -179°; C3-O4-C5-C6 -2°; C1-C2-S8-C9 106°	0.010
5	C1-C2-C3-O4 -8°; C2-C3-O4-C5 -79°; C3-O4-C5-C6 -1°; C1-C2-S8-C9 109°	0.033

C=C(CO/C=C/F)[N+](=O)[O-]

conformer	shape	energy above the lowest (eV)
1	C1-C2-C3-O4 0°; C2-C3-O4-C5 180°; C3-O4-C5-C6 0°; C1-C2-N8-O9 180°	0.000
2	C1-C2-C3-O4 4°; C2-C3-O4-C5 82°; C3-O4-C5-C6 -6°; C1-C2-N8-O9 180°	0.047
3	C1-C2-C3-O4 -1°; C2-C3-O4-C5 176°; C3-O4-C5-C6 138°; C1-C2-N8-O9 -178°	0.054
4	C1-C2-C3-O4 -109°; C2-C3-O4-C5 -177°; C3-O4-C5-C6 -2°; C1-C2-N8-O9 13°	0.067

C=C(CO/C=C\F)[N+](=O)[O-]

conformer	shape	energy above the lowest (eV)
1	C1-C2-C3-O4 -6°; C2-C3-O4-C5 -82°; C3-O4-C5-C6 147°; C1-C2-N8-O9 -177°	0.000
2	C1-C2-C3-O4 -1°; C2-C3-O4-C5 -178°; C3-O4-C5-C6 -167°; C1-C2-N8-O9 0°	0.012
3	C1-C2-C3-O4 -1°; C2-C3-O4-C5 180°; C3-O4-C5-C6 0°; C1-C2-N8-O9 -179°	0.015
4	C1-C2-C3-O4 -6°; C2-C3-O4-C5 -82°; C3-O4-C5-C6 6°; C1-C2-N8-O9 -174°	0.017

C=C(CO/C=C/F)c1ccc(F)cc1

conformer	shape	energy above the lowest (eV)
1	C1-C2-C3-O4 -127°; C2-C3-O4-C5 -177°; C3-O4-C5-C6 -2°; C1-C2-C8-C9 27°	0.000
2	C1-C2-C3-O4 -102°; C2-C3-O4-C5 -179°; C3-O4-C5-C6 0°; C1-C2-C8-C9 -28°	0.002
3	C1-C2-C3-O4 -141°; C2-C3-O4-C5 69°; C3-O4-C5-C6 0°; C1-C2-C8-C9 34°	0.004
4	C1-C2-C3-O4 -4°; C2-C3-O4-C5 179°; C3-O4-C5-C6 -1°; C1-C2-C8-C9 -44°	0.011